# Calculated geometry and vibrations (gas phase, Å, at the energy minimum)

## N#C[C@@]1(N(CCOCN)C(=O)c2nnon2)C[C@@H](C(=O)O)CCS1, C12H16N6O5S

40
N#C[C@@]1(N(CCOCN)C(=O)c2nnon2)C[C@@H](C(=O)O)CCS1
N -2.31 -1.60 0.86
C -1.52 -0.76 0.82
C -0.62 0.40 0.67
N 0.58 0.19 1.50
C 0.90 -1.13 2.06
C 1.81 -1.94 1.16
O 1.10 -2.22 -0.02
C 1.92 -2.78 -1.05
N 2.39 -4.11 -0.84
C 1.54 1.14 1.74
O 2.57 0.89 2.34
C 1.35 2.56 1.32
N 1.13 3.56 2.25
N 1.19 4.65 1.64
O 1.47 4.39 0.30
N 1.58 3.05 0.14
C -0.26 0.58 -0.81
C -1.44 0.89 -1.75
C -2.32 -0.31 -2.04
O -3.52 -0.30 -2.06
O -1.59 -1.40 -2.36
C -2.27 2.09 -1.30
C -2.84 1.92 0.09
S -1.55 1.83 1.36
H 1.39 -0.96 3.02
H -0.03 -1.67 2.23
H 2.09 -2.86 1.69
H 2.72 -1.38 0.95
H 2.78 -2.13 -1.21
H 1.28 -2.76 -1.93
H 3.07 -4.18 -0.09
H 1.63 -4.75 -0.65
H 0.24 -0.33 -1.13
H 0.44 1.40 -0.88
H -0.99 1.12 -2.71
H -2.23 -2.11 -2.51
H -3.10 2.22 -2.00
H -1.65 2.98 -1.34
H -3.48 1.04 0.16
H -3.44 2.79 0.38

Frequencies (harmonic, cm-1): 21, 34, 46, 50, 60, 69, 79, 80, 89, 103, 115, 139, 145, 163, 186, 193, 228, 240, 262, 282, 291, 316, 347, 366, 390, 406, 414, 444, 448, 470, 504, 517, 533, 540, 579, 582, 602, 649, 654, 677, 689, 738, 740, 772, 779, 794, 808, 849, 877, 892, 910, 932, 938, 958, 982, 1000, 1019, 1030, 1045, 1067, 1078, 1104, 1118, 1133, 1148, 1149, 1157, 1205, 1210, 1217, 1239, 1274, 1289, 1292, 1304, 1336, 1337, 1342, 1380, 1392, 1393, 1400, 1408, 1421, 1427, 1433, 1473, 1474, 1480, 1491, 1495, 1507, 1523, 1592, 1672, 1713, 1815, 2281, 3000, 3032, 3036, 3044, 3054, 3066, 3097, 3102, 3108, 3124, 3126, 3155, 3160, 3534, 3628, 3768
Zero-point energy: 8.299 eV
Entropy at 298.15 K (vibrations below 60 cm^-1 counted as 60): 676.1 J/(mol K)
Rotational constants (GHz): 0.279, 0.216, 0.150

## N#C[C@@]1(N(CCOCN)C(=O)c2nnon2)C[C@H](C(=O)O)CCS1, C12H16N6O5S

40
N#C[C@@]1(N(CCOCN)C(=O)c2nnon2)C[C@H](C(=O)O)CCS1
N 0.25 -0.88 -2.40
C 0.33 -0.11 -1.55
C 0.57 0.78 -0.38
N -0.68 1.00 0.36
C -0.99 0.13 1.51
C -1.44 -1.25 1.06
O -2.61 -1.04 0.29
C -2.88 -2.09 -0.63
N -3.13 -3.33 0.06
C -1.72 1.50 -0.39
O -1.65 1.72 -1.57
C -2.97 1.89 0.35
N -3.04 2.43 1.61
N -4.24 2.71 1.84
O -4.98 2.36 0.71
N -4.14 1.84 -0.21
C 1.65 0.13 0.50
C 2.96 -0.11 -0.24
C 3.90 -0.85 0.68
O 3.68 -1.14 1.83
O 5.05 -1.18 0.06
C 3.62 1.17 -0.76
C 2.70 1.90 -1.72
S 1.16 2.43 -0.94
H -1.77 0.60 2.08
H -0.12 0.07 2.16
H -0.68 -1.75 0.46
H -1.65 -1.87 1.93
H -2.02 -2.22 -1.29
H -3.72 -1.71 -1.21
H -4.09 -3.42 0.34
H -2.88 -4.12 -0.51
H 1.82 0.79 1.35
H 1.30 -0.83 0.87
H 2.78 -0.77 -1.10
H 5.59 -1.65 0.71
H 3.87 1.82 0.08
H 4.55 0.91 -1.28
H 3.15 2.83 -2.07
H 2.47 1.29 -2.59

Frequencies (harmonic, cm-1): 27, 35, 36, 43, 48, 50, 62, 84, 97, 113, 130, 136, 150, 165, 184, 193, 214, 224, 251, 266, 280, 282, 316, 346, 361, 397, 401, 426, 455, 488, 503, 521, 534, 583, 610, 617, 631, 667, 673, 688, 699, 710, 728, 740, 786, 796, 813, 858, 872, 905, 926, 955, 961, 974, 980, 1023, 1034, 1037, 1053, 1072, 1092, 1094, 1105, 1136, 1148, 1167, 1177, 1186, 1204, 1234, 1249, 1270, 1284, 1287, 1299, 1303, 1330, 1346, 1364, 1373, 1381, 1389, 1392, 1418, 1426, 1453, 1461, 1472, 1478, 1493, 1514, 1520, 1528, 1576, 1661, 1750, 1811, 2268, 3013, 3034, 3034, 3045, 3048, 3068, 3073, 3095, 3104, 3112, 3124, 3127, 3170, 3538, 3633, 3770
Zero-point energy: 8.297 eV
Entropy at 298.15 K (vibrations below 60 cm^-1 counted as 60): 680.8 J/(mol K)
Rotational constants (GHz): 0.365, 0.146, 0.127

## NC(=O)c1ccc(-c2ccncc2)s1, C10H8N2OS

22
NC(=O)c1ccc(-c2ccncc2)s1
N 1.12 -4.53 0.39
C 1.67 -3.33 0.06
O 2.83 -3.20 -0.27
C 0.76 -2.16 0.17
C -0.51 -2.05 0.68
C -1.01 -0.74 0.60
C -0.11 0.14 0.03
C -0.30 1.58 -0.19
C 0.78 2.46 -0.26
C 0.54 3.81 -0.46
N -0.68 4.34 -0.59
C -1.70 3.49 -0.52
C -1.57 2.12 -0.33
S 1.35 -0.65 -0.40
H 1.69 -5.34 0.20
H 0.13 -4.65 0.39
H -1.05 -2.87 1.12
H -1.98 -0.44 0.97
H 1.80 2.10 -0.14
H 1.37 4.50 -0.51
H -2.69 3.93 -0.63
H -2.45 1.49 -0.32

Frequencies (harmonic, cm-1): 39, 49, 69, 89, 159, 186, 258, 285, 330, 370, 383, 406, 466, 484, 518, 561, 605, 626, 674, 682, 719, 750, 753, 771, 817, 839, 879, 904, 980, 993, 1004, 1008, 1060, 1092, 1098, 1110, 1132, 1231, 1244, 1260, 1287, 1350, 1373, 1390, 1444, 1495, 1535, 1575, 1601, 1629, 1645, 1748, 3174, 3176, 3194, 3202, 3207, 3223, 3601, 3734
Zero-point energy: 4.430 eV
Entropy at 298.15 K (vibrations below 60 cm^-1 counted as 60): 458.6 J/(mol K)
Rotational constants (GHz): 2.200, 0.296, 0.263

## C=C[C@@]1(N)CC[C@@H]2CC[C@H](Cc3cccc(N(C)C)c3)[C@@H]2CC1, C21H32N2

55
C=C[C@@]1(N)CC[C@@H]2CC[C@H](Cc3cccc(N(C)C)c3)[C@@H]2CC1
C -1.55 -5.07 4.42
C -1.37 -4.53 3.21
C -0.34 -3.50 2.83
N 0.58 -3.33 3.95
C 0.36 -4.01 1.55
C 1.47 -3.11 1.01
C 1.03 -2.03 0.03
C 2.21 -1.10 -0.35
C 1.75 0.32 -0.00
C 0.24 0.24 -0.17
C -0.53 1.47 0.29
C -0.24 2.68 -0.56
C 0.60 3.69 -0.11
C 0.88 4.77 -0.94
C 0.34 4.85 -2.21
C -0.53 3.85 -2.69
N -1.12 3.94 -3.94
C -1.63 2.72 -4.53
C -0.56 4.89 -4.88
C -0.79 2.76 -1.84
C -0.12 -1.10 0.50
C -0.29 -1.01 2.02
C -1.08 -2.17 2.62
H -0.93 -4.77 5.25
H -2.32 -5.80 4.59
H -2.02 -4.84 2.39
H 1.22 -2.56 3.77
H 1.15 -4.16 4.06
H 0.76 -4.99 1.78
H -0.40 -4.16 0.77
H 2.01 -2.65 1.84
H 2.21 -3.74 0.50
H 0.68 -2.54 -0.87
H 2.41 -1.17 -1.42
H 3.12 -1.38 0.16
H 1.98 0.56 1.04
H 2.21 1.09 -0.62
H 0.04 0.11 -1.25
H -0.27 1.70 1.32
H -1.60 1.26 0.27
H 1.03 3.63 0.88
H 1.54 5.56 -0.60
H 0.58 5.70 -2.83
H -0.85 1.95 -4.64
H -2.02 2.95 -5.52
H -2.44 2.31 -3.94
H -0.64 5.91 -4.49
H -1.12 4.85 -5.81
H 0.50 4.70 -5.10
H -1.43 1.96 -2.17
H -1.08 -1.46 0.10
H -0.87 -0.11 2.24
H 0.67 -0.88 2.52
H -1.95 -2.36 1.98
H -1.46 -1.88 3.60

Frequencies (harmonic, cm-1): 13, 16, 37, 38, 61, 82, 83, 116, 133, 156, 176, 192, 203, 222, 228, 235, 259, 268, 279, 291, 303, 312, 346, 365, 398, 415, 418, 433, 449, 471, 491, 506, 520, 549, 572, 586, 597, 650, 682, 687, 706, 717, 739, 769, 784, 803, 842, 861, 866, 871, 885, 901, 906, 915, 931, 947, 949, 979, 980, 992, 999, 1015, 1023, 1025, 1035, 1051, 1058, 1068, 1083, 1085, 1104, 1121, 1124, 1134, 1135, 1148, 1154, 1157, 1166, 1182, 1199, 1221, 1224, 1239, 1247, 1256, 1266, 1274, 1290, 1294, 1308, 1313, 1316, 1327, 1336, 1342, 1346, 1351, 1356, 1368, 1370, 1377, 1382, 1393, 1403, 1408, 1412, 1446, 1448, 1476, 1477, 1487, 1489, 1489, 1494, 1496, 1497, 1504, 1506, 1512, 1519, 1535, 1540, 1631, 1647, 1654, 1690, 2977, 2983, 2990, 3009, 3011, 3020, 3022, 3024, 3025, 3028, 3033, 3047, 3054, 3062, 3074, 3080, 3085, 3087, 3087, 3090, 3103, 3132, 3136, 3141, 3156, 3174, 3191, 3196, 3225, 3247, 3492, 3585
Zero-point energy: 13.500 eV
Entropy at 298.15 K (vibrations below 60 cm^-1 counted as 60): 654.3 J/(mol K)
Rotational constants (GHz): 0.659, 0.093, 0.092

## Cc1cccc(/N=C\c2ccc(/C=N/O)cc2)c1, C15H14N2O

32
Cc1cccc(/N=C\c2ccc(/C=N/O)cc2)c1
C 0.89 2.48 -2.56
C 0.17 1.17 -2.69
C 0.61 0.20 -3.59
C -0.05 -1.02 -3.69
C -1.17 -1.29 -2.91
C -1.60 -0.33 -1.99
N -2.75 -0.60 -1.21
C -2.69 -0.65 0.06
C -1.53 -0.57 0.97
C -1.77 -0.10 2.26
C -0.73 0.02 3.18
C 0.56 -0.37 2.84
C 1.63 -0.24 3.83
N 2.82 -0.61 3.56
O 3.65 -0.39 4.66
C 0.80 -0.88 1.55
C -0.23 -0.97 0.63
C -0.95 0.90 -1.90
H 1.65 2.42 -1.78
H 0.20 3.28 -2.29
H 1.39 2.76 -3.48
H 1.48 0.40 -4.21
H 0.30 -1.76 -4.40
H -1.70 -2.22 -3.00
H -3.64 -0.77 0.57
H -2.77 0.19 2.55
H -0.93 0.40 4.17
H 1.39 0.16 4.81
H 4.51 -0.70 4.34
H 1.80 -1.19 1.29
H -0.02 -1.36 -0.36
H -1.31 1.64 -1.20

Frequencies (harmonic, cm-1): 7, 22, 37, 43, 71, 107, 111, 164, 196, 212, 246, 257, 334, 336, 386, 413, 419, 434, 447, 496, 516, 524, 533, 582, 604, 644, 694, 723, 730, 746, 799, 836, 854, 863, 886, 887, 912, 936, 951, 966, 982, 989, 995, 1006, 1015, 1021, 1036, 1063, 1109, 1133, 1167, 1180, 1199, 1223, 1243, 1272, 1291, 1303, 1323, 1339, 1343, 1416, 1418, 1444, 1452, 1462, 1497, 1504, 1522, 1550, 1605, 1632, 1647, 1656, 1678, 1690, 3038, 3098, 3105, 3121, 3128, 3172, 3173, 3175, 3188, 3190, 3203, 3204, 3217, 3842
Zero-point energy: 6.955 eV
Entropy at 298.15 K (vibrations below 60 cm^-1 counted as 60): 541.3 J/(mol K)
Rotational constants (GHz): 0.669, 0.225, 0.191